Reaction energies, computed (isolated molecules, 298.15 K, from a machine-learned potential, ±0.03 eV)

reaction: type; reaction enthalpy (eV)
- CC(=O)CCC(=N)N + CN ⇌ CN=C(C)CCC(=N)N + O: imine formation with methylamine; -0.014
- CC(=O)CCC(=N)N + ClCl ⇌ CC(=O)C(Cl)CC(=N)N + Cl: chlorination of a saturated carbon; -1.223